Calculated bonds broken and formed (gas phase, 298.15 K, bond dissociation enthalpies in kJ/mol, from a machine-learned potential, ±2 kJ/mol):

N#CC(N)CC1CCC1 + Cl → N#CC(N)Cl + CC1CCC1; broken C-C in N#CC(N)CC1CCC1 310, Cl-H in Cl 431; formed C-Cl in N#CC(N)Cl 277, C-H in CC1CCC1 420; ΔH 741 - 697 = 44 kJ/mol